Geometry and vibrations, calculated (isolated molecules, Å, at the energy minimum)

O=[N+]([O-])C1=C[C@H]([C@H]2CO2)C1, C6H7NO3

17
C6H7NO3
O 2.502 -1.186 -2.094
N 1.959 -1.628 -1.092
O 2.368 -2.554 -0.403
C 0.728 -1.009 -0.672
C 0.014 -0.013 -1.199
C -1.035 -0.135 -0.109
C -1.222 1.054 0.783
C -0.199 2.089 0.924
O -1.369 2.313 0.129
C -0.164 -1.298 0.495
H 0.124 0.626 -2.060
H -2.000 -0.481 -0.481
H -1.908 0.907 1.611
H 0.723 2.006 0.362
H -0.152 2.668 1.836
H 0.262 -1.081 1.472
H -0.633 -2.279 0.499

Frequencies (harmonic, cm-1): 52, 70, 94, 165, 227, 258, 352, 390, 480, 542, 585, 721, 772, 819, 861, 889, 898, 932, 950, 978, 1035, 1064, 1101, 1133, 1165, 1177, 1190, 1200, 1209, 1284, 1314, 1359, 1403, 1443, 1485, 1535, 1584, 1664, 3074, 3082, 3117, 3130, 3144, 3213, 3251
Zero-point energy: 80.6 kcal/mol
Entropy at 298.15 K (vibrations below 60 cm^-1 counted as 60): 396.2 J/(mol K)
Rotational constants (GHz): 3.404, 0.737, 0.686

O=[N+]([O-])C1=C[C@H](CCl)C1, C5H6ClNO2

15
C5H6ClNO2
O 3.006 0.088 1.303
N 1.877 0.036 1.774
O 1.598 -0.126 2.954
C 0.786 0.181 0.844
C -0.535 0.206 1.034
C -0.780 0.418 -0.455
C -1.533 -0.698 -1.134
Cl -1.519 -0.471 -2.904
C 0.777 0.386 -0.639
H -1.174 0.118 1.897
H -1.221 1.384 -0.698
H -1.070 -1.662 -0.931
H -2.574 -0.727 -0.825
H 1.143 -0.447 -1.235
H 1.221 1.314 -0.987

Frequencies (harmonic, cm-1): 64, 67, 95, 195, 209, 292, 359, 430, 478, 557, 715, 773, 795, 823, 867, 915, 949, 958, 1024, 1084, 1112, 1185, 1203, 1209, 1227, 1293, 1310, 1367, 1404, 1483, 1496, 1586, 1666, 3081, 3087, 3090, 3145, 3149, 3242
Zero-point energy: 68.6 kcal/mol
Entropy at 298.15 K (vibrations below 60 cm^-1 counted as 60): 392.0 J/(mol K)
Rotational constants (GHz): 4.445, 0.585, 0.538

O=[N+]([O-])C1=C[C@H](OC(F)(F)F)C1, C5H4F3NO3

16
C5H4F3NO3
O -0.703 -3.119 2.002
N -0.862 -2.710 0.861
O -1.444 -3.297 -0.042
C -0.319 -1.415 0.538
C 0.402 -0.560 1.266
C 0.578 0.346 0.073
O 0.047 1.648 0.311
C 0.297 2.546 -0.656
F -0.172 2.154 -1.846
F -0.283 3.681 -0.327
F 1.605 2.769 -0.817
C -0.335 -0.632 -0.740
H 0.760 -0.531 2.281
H 1.599 0.418 -0.296
H -1.293 -0.195 -1.002
H 0.122 -1.103 -1.607

Frequencies (harmonic, cm-1): 36, 56, 66, 91, 180, 190, 276, 348, 364, 447, 472, 505, 559, 605, 636, 689, 729, 816, 829, 886, 908, 960, 997, 1021, 1092, 1145, 1194, 1202, 1214, 1229, 1267, 1312, 1322, 1397, 1404, 1485, 1590, 1671, 3096, 3104, 3162, 3259
Zero-point energy: 62.6 kcal/mol
Entropy at 298.15 K (vibrations below 60 cm^-1 counted as 60): 432.0 J/(mol K)
Rotational constants (GHz): 2.847, 0.401, 0.382

O=[N+]([O-])C1=C[C@H](c2ccc(F)cc2)C1, C10H8FNO2

22
C10H8FNO2
O -0.577 4.161 1.618
N -1.366 3.225 1.562
O -2.389 3.110 2.224
C -1.050 2.172 0.632
C -1.701 1.054 0.310
C -0.649 0.679 -0.724
C 0.085 -0.614 -0.519
C 0.377 -1.439 -1.602
C 1.073 -2.632 -1.430
C 1.470 -2.983 -0.155
F 2.138 -4.133 0.024
C 1.199 -2.190 0.947
C 0.503 -1.004 0.755
C 0.104 2.003 -0.305
H -2.614 0.587 0.645
H -1.029 0.737 -1.744
H 0.055 -1.152 -2.594
H 1.302 -3.281 -2.262
H 1.524 -2.506 1.927
H 0.279 -0.378 1.609
H 0.199 2.755 -1.084
H 1.067 1.828 0.168

Frequencies (harmonic, cm-1): 24, 47, 55, 108, 172, 208, 248, 266, 345, 413, 416, 425, 467, 532, 547, 569, 642, 689, 732, 762, 816, 832, 838, 850, 887, 921, 945, 957, 966, 979, 1013, 1034, 1105, 1113, 1178, 1178, 1191, 1204, 1222, 1269, 1299, 1306, 1322, 1361, 1402, 1451, 1485, 1554, 1583, 1643, 1660, 1668, 3077, 3082, 3144, 3177, 3182, 3217, 3217, 3240
Zero-point energy: 101.8 kcal/mol
Entropy at 298.15 K (vibrations below 60 cm^-1 counted as 60): 451.0 J/(mol K)
Rotational constants (GHz): 2.164, 0.285, 0.272

O=[N+]([O-])C1=C[C@H](c2ccc([N+](=O)[O-])cc2)C1, C10H8N2O4

24
C10H8N2O4
O -4.312 -2.210 -0.592
N -4.099 -1.063 -0.221
O -4.889 -0.131 -0.275
C -2.793 -0.799 0.327
C -2.258 0.308 0.843
C -0.956 -0.412 1.166
C 0.294 0.089 0.505
C 1.503 0.088 1.199
C 2.676 0.516 0.591
C 2.617 0.943 -0.725
N 3.850 1.397 -1.379
O 4.876 1.397 -0.714
O 3.775 1.744 -2.548
C 1.432 0.959 -1.446
C 0.271 0.532 -0.820
C -1.615 -1.699 0.529
H -2.604 1.319 0.987
H -0.797 -0.528 2.238
H 1.529 -0.250 2.226
H 3.618 0.524 1.114
H 1.434 1.303 -2.468
H -0.663 0.544 -1.367
H -1.126 -2.040 -0.381
H -1.764 -2.532 1.211

Frequencies (harmonic, cm-1): 19, 42, 51, 56, 89, 161, 176, 216, 232, 300, 341, 364, 417, 420, 502, 522, 531, 566, 628, 646, 705, 728, 767, 780, 817, 853, 864, 869, 888, 923, 945, 966, 986, 999, 1013, 1035, 1106, 1121, 1135, 1179, 1190, 1200, 1205, 1224, 1302, 1307, 1341, 1360, 1386, 1402, 1450, 1484, 1536, 1586, 1587, 1650, 1655, 1670, 3081, 3084, 3146, 3184, 3188, 3235, 3235, 3241
Zero-point energy: 108.5 kcal/mol
Entropy at 298.15 K (vibrations below 60 cm^-1 counted as 60): 489.6 J/(mol K)
Rotational constants (GHz): 1.715, 0.203, 0.192

O=[N+]([O-])C1=C[C@H](c2ccco2)C1, C8H7NO3

19
C8H7NO3
O -2.530 -2.162 -2.429
N -1.307 -2.139 -2.361
O -0.548 -2.980 -2.824
C -0.724 -1.018 -1.673
C 0.548 -0.679 -1.457
C 0.132 0.594 -0.729
C 0.553 0.730 0.682
C 1.094 1.750 1.396
C 1.248 1.267 2.736
C 0.789 -0.006 2.728
O 0.361 -0.355 1.484
C -1.360 0.147 -0.984
H 1.501 -1.123 -1.694
H 0.394 1.504 -1.267
H 1.349 2.723 1.015
H 1.644 1.796 3.584
H 0.705 -0.767 3.482
H -1.944 0.815 -1.612
H -1.906 -0.096 -0.076

Frequencies (harmonic, cm-1): 44, 53, 62, 136, 194, 217, 309, 357, 387, 498, 559, 609, 651, 692, 752, 755, 816, 821, 880, 881, 884, 900, 943, 951, 970, 1005, 1033, 1100, 1111, 1175, 1182, 1190, 1204, 1227, 1284, 1305, 1331, 1404, 1423, 1483, 1551, 1583, 1643, 1672, 3088, 3095, 3151, 3245, 3258, 3269, 3294
Zero-point energy: 88.1 kcal/mol
Entropy at 298.15 K (vibrations below 60 cm^-1 counted as 60): 420.6 J/(mol K)
Rotational constants (GHz): 2.882, 0.461, 0.450